Geometry and vibrations (calculated, isolated molecules, Å, at the energy minimum):

**C/N=C(\O)CC(C)(C)C, C7H15NO**

24
C/N=C(\O)CC(C)(C)C C7H15NO
C -1.0048 -1.5995 0.0793
H -0.8966 -2.6575 -0.1630
H 1.8265 -0.5189 -1.5781
H -0.9622 1.4160 2.4193
C -0.7295 -1.0634 -2.3353
H -0.2047 -0.4604 -3.0778
H 0.1618 1.3204 -1.3681
C -0.1375 1.2152 0.7077
O -1.2190 1.1322 1.5367
H 1.0357 1.2074 3.1204
N 1.0175 1.6235 1.0368
H 2.2476 2.3466 2.5488
H 0.5747 2.8702 2.6970
C 1.2180 2.0284 2.4182
C -0.2292 -0.7529 -0.9266
C -0.4601 0.7521 -0.6778
H -1.5069 0.9855 -0.8793
H 1.4153 -2.1470 -1.0247
H 1.6615 -0.8404 0.1435
H -2.0666 -1.3514 0.0675
C 1.2579 -1.0835 -0.8381
H -0.6383 -1.4472 1.0943
H -1.7979 -0.8610 -2.4252
H -0.5630 -2.1142 -2.5757

Frequencies (harmonic, cm-1): 25, 87, 130, 148, 224, 258, 269, 272, 294, 305, 320, 386, 393, 429, 436, 487, 621, 716, 784, 872, 910, 939, 954, 957, 964, 1037, 1055, 1078, 1104, 1145, 1166, 1239, 1248, 1282, 1321, 1333, 1389, 1403, 1408, 1432, 1439, 1478, 1485, 1489, 1491, 1507, 1511, 1513, 1521, 1525, 1742, 2982, 3023, 3028, 3032, 3039, 3053, 3100, 3101, 3102, 3107, 3112, 3115, 3122, 3134, 3809
Zero-point energy: 134.9 kcal/mol
Entropy at 298.15 K (vibrations below 60 cm^-1 counted as 60): 423.8 J/(mol K)
Rotational constants (GHz): 2.874, 0.977, 0.894

**O=C(Cc1nc(O)ncc1NO)[C@@H]1Cc2scnc2[C@@H]2CCC[C@@H]12, C16H18N4O3S**

42
O=C(Cc1nc(O)ncc1NO)[C@@H]1Cc2scnc2[C@@H]2CCC[C@@H]12 C16H18N4O3S
H 1.5198 1.1951 2.6657
H 0.9563 -0.3206 3.3590
H -2.0228 -0.5718 2.3529
N -2.5551 -1.3818 0.0528
C 1.1830 0.2810 -0.0196
H 3.3824 -1.1089 -2.1220
H 1.2949 -0.5854 -3.1574
H 3.5148 0.5088 -1.4483
C -0.7412 0.9243 1.4626
C 0.4398 0.3033 -1.3514
C -3.1802 0.8608 -0.4866
H -0.2465 -0.5458 -1.4016
C 2.8290 -0.3233 -1.6137
H -0.1421 1.2120 -1.5000
C -2.1068 0.3135 1.7271
C 3.1453 -0.8961 0.9109
C -2.6549 -0.0978 0.3885
H 1.7451 -1.7355 -0.4317
S 3.9497 -0.8074 3.3019
C -3.6153 0.3946 -1.7193
H -4.4191 3.4790 -0.8817
O -3.6103 3.0461 -1.1647
C 2.7164 -0.4973 2.1468
C -3.0017 -1.7061 -1.1546
C 4.9377 -1.4494 2.0448
H -2.7454 1.0642 2.1901
H 1.6886 1.2447 0.1131
H 1.7668 1.0819 -2.9132
H -2.4242 2.5447 0.3196
H -4.0313 1.0718 -2.4488
O -2.8938 -3.0050 -1.4772
C 1.3893 0.1291 2.4632
C 0.4233 -0.0216 1.2670
O -0.6109 2.1273 1.3466
N -3.5297 -0.8946 -2.0596
H 0.0435 -1.0460 1.2256
C 2.2537 -0.7748 -0.2755
C 1.5744 0.1425 -2.3981
N 4.4064 -1.4427 0.8583
H -3.2532 -3.0896 -2.3668
N -3.3016 2.2010 -0.0630
H 5.9261 -1.8243 2.2583

Frequencies (harmonic, cm-1): 16, 24, 33, 71, 82, 88, 92, 105, 128, 140, 155, 191, 206, 229, 241, 251, 277, 311, 325, 354, 381, 408, 409, 446, 454, 465, 492, 516, 524, 530, 543, 586, 601, 619, 635, 667, 677, 729, 753, 762, 770, 783, 801, 810, 834, 850, 876, 898, 914, 928, 933, 950, 961, 967, 996, 1006, 1008, 1017, 1042, 1059, 1085, 1127, 1128, 1142, 1166, 1176, 1183, 1191, 1196, 1224, 1234, 1259, 1273, 1275, 1278, 1283, 1296, 1318, 1322, 1326, 1330, 1342, 1349, 1366, 1374, 1382, 1395, 1409, 1421, 1455, 1460, 1477, 1492, 1493, 1495, 1502, 1521, 1531, 1574, 1622, 1645, 1748, 2982, 3012, 3030, 3038, 3048, 3056, 3069, 3072, 3075, 3094, 3112, 3127, 3145, 3226, 3229, 3457, 3804, 3826
Zero-point energy: 210.4 kcal/mol
Entropy at 298.15 K (vibrations below 60 cm^-1 counted as 60): 624.9 J/(mol K)
Rotational constants (GHz): 0.410, 0.131, 0.123